Electron affinities of radicals, computed (gas phase, 298.15 K, ±0.02 eV)

radical,anion,electron affinity (eV)
[NH]Cc1ccccn1,[NH-]Cc1ccccn1,1.061
COC(=O)[C]1CC1,COC(=O)[C-]1CC1,1.622
N#CCC[C](O)C#N,N#CCC[C-](O)C#N,1.635
C[CH]C(=O)CC(C)=O,C[CH-]C(=O)CC(C)=O,2.041
[CH2]C(=O)CC(=O)CC,[CH2-]C(=O)CC(=O)CC,2.238
N#C[CH]CC(O)C#N,N#C[CH-]CC(O)C#N,2.408
CCC(=O)[CH]C(C)=O,CCC(=O)[CH-]C(C)=O,2.781
N#CCCC([O])C#N,N#CCCC([O-])C#N,3.433